**Geometry of O=C1NC(=O)[C@H](c2cccs2)[C@H]1Br, C8H6BrNO2S (calculated, gas phase, Å, at the energy minimum)**

19
O=C1NC(=O)[C@H](c2cccs2)[C@H]1Br
O 1.7970 -0.7226 -3.0381
C 1.2597 -0.0342 -2.2152
N 1.8758 0.9148 -1.4186
C 1.0502 1.5163 -0.4819
O 1.3610 2.4165 0.2479
C -0.2919 0.7797 -0.5326
C -0.4501 -0.1000 0.6703
C -1.4352 -0.0336 1.6144
C -1.2977 -1.0247 2.6250
C -0.2100 -1.8229 2.4260
S 0.6568 -1.3750 1.0184
C -0.2190 -0.0088 -1.8449
Br -1.1451 0.9093 -3.2847
H 2.8457 1.1655 -1.5276
H -1.0963 1.5109 -0.5325
H -2.2253 0.7014 1.5841
H -1.9734 -1.1383 3.4578
H 0.1336 -2.6465 3.0280
H -0.6358 -1.0078 -1.7959

Rotational constants (GHz): 0.893, 0.347, 0.320